# Calculated reaction enthalpies from bond strengths (gas phase, 298.15 K, bond dissociation enthalpies in kJ/mol, ±3 kJ/mol)

c1ccc(OCOCc2ccco2)cc1 + CCl -> COCOCc1ccco1 + Clc1ccccc1; broken O-C in c1ccc(OCOCc2ccco2)cc1 420, C-Cl in CCl 350; formed O-C in COCOCc1ccco1 348, C-Cl in Clc1ccccc1 405; ΔH 770 - 753 = 17 kJ/mol

O=[N+]([O-])c1ccc2c(C(F)(F)F)c[nH]c2c1 + O -> OC(F)(F)F + O=[N+]([O-])c1ccc2cc[nH]c2c1; broken C-C in O=[N+]([O-])c1ccc2c(C(F)(F)F)c[nH]c2c1 494, O-H in O 496; formed C-O in OC(F)(F)F 480, C-H in O=[N+]([O-])c1ccc2cc[nH]c2c1 504; ΔH 990 - 984 = 6 kJ/mol

C[Si](C)(C)c1cccc(CCl)c1 + Cl -> ClCl + Cc1cccc([Si](C)(C)C)c1; broken Cl-C in C[Si](C)(C)c1cccc(CCl)c1 300, Cl-H in Cl 431; formed Cl-Cl in ClCl 242, C-H in Cc1cccc([Si](C)(C)C)c1 374; ΔH 731 - 616 = 115 kJ/mol